Calculated positions (Å) and forces (eV/Å, ±0.009), a distorted molecule. Atoms in the order of the SMILES, hydrogens last

CO[C@@](O)(Cc1ccc(C#N)cc1)[S@](C)=O

Energy above the relaxed shape: 2.628 eV

29
positions, forces
C 3.361 -0.919 -0.242 2.957 0.417 1.720
O 1.987 -1.103 -0.361 -0.448 1.563 -1.991
C 1.404 -0.012 -1.060 0.319 0.869 -0.600
O 2.068 0.442 -2.256 -0.277 -0.135 2.796
C 0.012 -0.363 -1.425 -0.708 -3.922 1.826
C -1.002 -0.595 -0.248 3.483 0.017 -1.628
C -2.233 -0.118 -0.421 -1.736 -2.544 7.041
C -3.168 -0.316 0.715 -1.630 4.288 -8.507
C -2.774 -0.883 1.765 -0.618 -3.992 7.518
C -3.714 -1.170 2.871 -5.540 -0.814 5.344
N -4.567 -1.381 3.780 5.784 1.359 -6.039
C -1.553 -1.484 1.921 3.789 -0.372 0.461
C -0.610 -1.272 0.914 0.360 -1.564 0.910
S 1.490 1.593 0.157 0.844 -0.609 -1.910
C 0.169 2.552 -0.627 1.106 1.196 3.252
O 2.751 2.203 -0.445 -0.514 -0.101 0.525
H 3.986 -0.610 -1.158 -1.514 -0.625 1.126
H 3.743 -1.863 0.179 -0.031 0.213 -0.548
H 3.607 -0.173 0.593 -0.427 -0.601 -1.213
H 2.622 1.197 -1.883 -0.143 -0.393 -0.448
H 0.091 -1.370 -1.960 -0.056 1.251 0.461
H -0.442 0.298 -2.064 -0.586 1.698 -1.600
H -2.576 0.346 -1.194 -1.695 2.686 -4.713
H -4.192 0.054 0.561 0.532 -0.202 0.353
H -1.203 -1.994 2.866 -0.883 0.582 -1.242
H 0.399 -1.762 0.977 -1.252 0.848 -0.057
H -0.766 2.160 -0.297 -0.763 -0.087 -0.002
H 0.334 2.605 -1.642 0.221 -0.097 -2.237
H 0.384 3.558 -0.159 -0.572 -0.931 -0.597